**Calculated conformers (isolated molecules, atoms numbered as in the SMILES, hydrogens last, ±0.1 kcal/mol)**

FC(F)[C@@H]1CS[C@@H](C(F)F)C1:

conformer: shape | relative energy (kcal/mol)
- 1: F1-C2-C4-C5 60°; S6-C7-C8-F9 72° | 0.00
- 2: F1-C2-C4-C5 -61°; S6-C7-C8-F9 67° | 0.26
- 3: F1-C2-C4-C5 -63°; S6-C7-C8-F9 179° | 1.55
- 4: F1-C2-C4-C5 -62°; S6-C7-C8-F9 69° | 2.36
- 5: F1-C2-C4-C5 -176°; S6-C7-C8-F9 -57° | 3.02

CP(C)c1ccc(NN)c2cnnnc12:

- 1: C1-P2-C4-C5 129°; C6-C7-N8-N9 -16°; C7-N8-N9-H25 80° | 0.00
- 2: C1-P2-C4-C5 115°; C6-C7-N8-N9 13°; C7-N8-N9-H25 94° | 0.37
- 3: C1-P2-C4-C5 128°; C6-C7-N8-N9 -129°; C7-N8-N9-H25 -156° | 1.92
- 4: C1-P2-C4-C5 127°; C6-C7-N8-N9 116°; C7-N8-N9-H25 93° | 2.72
- 5: C1-P2-C4-C5 48°; C6-C7-N8-N9 -16°; C7-N8-N9-H25 -38° | 3.36

FC(F)(F)O/C=C/OCOc1ccccc1:

- 1: F1-C2-O5-C6 58°; C2-O5-C6-C7 129°; C6-C7-O8-C9 -11°; C7-O8-C9-O10 68°; O8-C9-O10-C11 74° | 0.00
- 2: F1-C2-O5-C6 179°; C2-O5-C6-C7 126°; C6-C7-O8-C9 178°; C7-O8-C9-O10 64°; O8-C9-O10-C11 74° | 0.84
- 3: F1-C2-O5-C6 -179°; C2-O5-C6-C7 -134°; C6-C7-O8-C9 154°; C7-O8-C9-O10 63°; O8-C9-O10-C11 75° | 1.01
- 4: F1-C2-O5-C6 61°; C2-O5-C6-C7 -176°; C6-C7-O8-C9 160°; C7-O8-C9-O10 66°; O8-C9-O10-C11 74° | 1.45

C=Cc1ccccc1OCOCCC(C)(C)CC(O)(F)F:

- 1: C1-C2-C3-C4 23°; C7-C8-O9-C10 -8°; C8-O9-C10-O11 70°; O9-C10-O11-C12 61°; C10-O11-C12-C13 179° | 0.00
- 2: C1-C2-C3-C4 23°; C7-C8-O9-C10 -81°; C8-O9-C10-O11 78°; O9-C10-O11-C12 67°; C10-O11-C12-C13 174° | 2.30
- 3: C1-C2-C3-C4 -25°; C7-C8-O9-C10 7°; C8-O9-C10-O11 175°; O9-C10-O11-C12 -71°; C10-O11-C12-C13 174° | 3.25
- 4: C1-C2-C3-C4 14°; C7-C8-O9-C10 -76°; C8-O9-C10-O11 -76°; O9-C10-O11-C12 96°; C10-O11-C12-C13 -168° | 3.61
- 5: C1-C2-C3-C4 -24°; C7-C8-O9-C10 95°; C8-O9-C10-O11 178°; O9-C10-O11-C12 72°; C10-O11-C12-C13 -172° | 3.95

c1ccc([C@@H]2CCC[C@@H](C3CC3)O2)cc1:

- 1: C3-C4-C5-C6 87°; C8-C9-C10-C11 -164°; C4 on C5 equatorial; C10 on C9 axial | 0.00
- 2: C3-C4-C5-C6 150°; C8-C9-C10-C11 -163°; C4 on C5 equatorial; C10 on C9 axial | 1.16
- 3: C3-C4-C5-C6 -1°; C8-C9-C10-C11 -165°; C4 on C5 equatorial; C10 on C9 axial | 1.20
- 4: C3-C4-C5-C6 87°; C8-C9-C10-C11 -64°; C4 on C5 equatorial; C10 on C9 axial | 2.29
- 5: C3-C4-C5-C6 139°; C8-C9-C10-C11 -81° | 3.05

c1ccc([C@@H]2CCC[C@H](C3CC3)O2)cc1:

- 1: C3-C4-C5-C6 89°; C8-C9-C10-C11 156°; C4 on C5 equatorial; C10 on C9 equatorial | 0.00
- 2: C3-C4-C5-C6 89°; C8-C9-C10-C11 -155°; C4 on C5 equatorial; C10 on C9 equatorial | 0.04
- 3: C3-C4-C5-C6 -7°; C8-C9-C10-C11 86°; C4 on C5 equatorial; C10 on C9 equatorial | 1.25
- 4: C3-C4-C5-C6 -6°; C8-C9-C10-C11 -84°; C4 on C5 equatorial; C10 on C9 equatorial | 1.30
- 5: C3-C4-C5-C6 -8°; C8-C9-C10-C11 -48°; C4 on C5 equatorial; C10 on C9 equatorial | 2.89